# Bond strengths, computed (isolated molecules, 298.15 K, ±0.5 kcal/mol)

## CSCSC(=O)Cc1ccncc1

bond  radicals formed                              bond dissociation enthalpy (kcal/mol)
C-S   methyl radical, [CH3] + O=C(Cc1ccncc1)SC[S]  76.0
C-S   C[S] + [CH2]SC(=O)Cc1ccncc1                  68.1
C-S   [CH2]SC + O=C([S])Cc1ccncc1                  71.3
C-S   CSC[S] + O=[C]Cc1ccncc1                      76.4
C-C   CSCS[C]=O + [CH2]c1ccncc1                    72.0
C-C   [CH2]C(=O)SCSC + [c]1ccncc1                  97.7
C-H   [CH2]SCSC(=O)Cc1ccncc1 + hydrogen atom, [H]  95.2
C-H   CS[CH]SC(=O)Cc1ccncc1 + hydrogen atom, [H]   90.9
C-H   CSCSC(=O)[CH]c1ccncc1 + hydrogen atom, [H]   85.9
C-H   CSCSC(=O)Cc1[c]cncc1 + hydrogen atom, [H]    113.6
C-H   CSCSC(=O)Cc1c[c]ncc1 + hydrogen atom, [H]    107.4

## CSCSC(C)=O

bond  radicals formed                      bond dissociation enthalpy (kcal/mol)
C-S   methyl radical, [CH3] + CC(=O)SC[S]  75.1
C-S   C[S] + [CH2]SC(C)=O                  67.1
C-S   [CH2]SC + CC(=O)[S]                  69.8
C-S   CSC[S] + acetyl radical, C[C]=O      74.8
C-C   CSCS[C]=O + methyl radical, [CH3]    83.9
C-H   [CH2]SCSC(C)=O + hydrogen atom, [H]  94.6
C-H   CS[CH]SC(C)=O + hydrogen atom, [H]   91.1
C-H   [CH2]C(=O)SCSC + hydrogen atom, [H]  97.1

## C[Si](C)(C)CC(=O)SCC#N

bond  radicals formed                                  bond dissociation enthalpy (kcal/mol)
C-Si  methyl radical, [CH3] + C[Si](C)CC(=O)SCC#N      94.0
C-Si  C[Si](C)C + [CH2]C(=O)SCC#N                      91.2
C-C   [CH2][Si](C)(C)C + N#CCS[C]=O                    87.7
C-S   C[Si](C)(C)C[C]=O + N#CC[S]                      77.6
C-S   C[Si](C)(C)CC(=O)[S] + [CH2]C#N                  67.8
C-C   [CH2]SC(=O)C[Si](C)(C)C + [C]#N                  111.9
C-H   [CH2][Si](C)(C)CC(=O)SCC#N + hydrogen atom, [H]  101.4
C-H   C[Si](C)(C)[CH]C(=O)SCC#N + hydrogen atom, [H]   96.4
C-H   C[Si](C)(C)CC(=O)S[CH]C#N + hydrogen atom, [H]   87.7

## C[Si](C)(C)CC(=O)SCCl

bond  radicals formed                                 bond dissociation enthalpy (kcal/mol)
C-Si  methyl radical, [CH3] + C[Si](C)CC(=O)SCCl      92.7
C-Si  C[Si](C)C + [CH2]C(=O)SCCl                      90.7
C-C   [CH2][Si](C)(C)C + O=[C]SCCl                    85.7
C-S   C[Si](C)(C)C[C]=O + [S]CCl                      76.1
C-S   C[Si](C)(C)CC(=O)[S] + [CH2]Cl                  73.8
C-Cl  [CH2]SC(=O)C[Si](C)(C)C + chlorine atom, [Cl]   76.3
C-H   [CH2][Si](C)(C)CC(=O)SCCl + hydrogen atom, [H]  101.6
C-H   C[Si](C)(C)[CH]C(=O)SCCl + hydrogen atom, [H]   96.1
C-H   C[Si](C)(C)CC(=O)S[CH]Cl + hydrogen atom, [H]   94.9

## C[Si](C)(C)CC(=O)SCc1ccncc1

bond  radicals formed                                       bond dissociation enthalpy (kcal/mol)
C-Si  methyl radical, [CH3] + C[Si](C)CC(=O)SCc1ccncc1      92.7
C-Si  C[Si](C)C + [CH2]C(=O)SCc1ccncc1                      91.1
C-C   [CH2][Si](C)(C)C + O=[C]SCc1ccncc1                    86.8
C-S   C[Si](C)(C)C[C]=O + [S]Cc1ccncc1                      78.4
C-S   C[Si](C)(C)CC(=O)[S] + [CH2]c1ccncc1                  67.5
C-C   [CH2]SC(=O)C[Si](C)(C)C + [c]1ccncc1                  98.1
C-H   [CH2][Si](C)(C)CC(=O)SCc1ccncc1 + hydrogen atom, [H]  101.3
C-H   C[Si](C)(C)[CH]C(=O)SCc1ccncc1 + hydrogen atom, [H]   96.6
C-H   C[Si](C)(C)CC(=O)S[CH]c1ccncc1 + hydrogen atom, [H]   86.3
C-H   C[Si](C)(C)CC(=O)SCc1[c]cncc1 + hydrogen atom, [H]    113.3
C-H   C[Si](C)(C)CC(=O)SCc1c[c]ncc1 + hydrogen atom, [H]    107.4

## C[Si](C)(C)CSC(=O)COC(F)(F)F

bond  radicals formed                                        bond dissociation enthalpy (kcal/mol)
C-Si  methyl radical, [CH3] + C[Si](C)CSC(=O)COC(F)(F)F      93.7
C-Si  C[Si](C)C + [CH2]SC(=O)COC(F)(F)F                      87.6
C-S   [CH2][Si](C)(C)C + O=C([S])COC(F)(F)F                  78.2
C-S   C[Si](C)(C)C[S] + O=[C]COC(F)(F)F                      74.8
C-C   C[Si](C)(C)CS[C]=O + [CH2]OC(F)(F)F                    80.5
C-O   [CH2]C(=O)SC[Si](C)(C)C + [O]C(F)(F)F                  89.9
C-O   C[Si](C)(C)CSC(=O)C[O] + F[C](F)F                      103.1
C-F   C[Si](C)(C)CSC(=O)CO[C](F)F + fluorine atom, [F]       128.0
C-H   [CH2][Si](C)(C)CSC(=O)COC(F)(F)F + hydrogen atom, [H]  101.5
C-H   C[Si](C)(C)[CH]SC(=O)COC(F)(F)F + hydrogen atom, [H]   93.6
C-H   C[Si](C)(C)CSC(=O)[CH]OC(F)(F)F + hydrogen atom, [H]   92.4